Geometry and vibrations (calculated, isolated molecules, Å, at the energy minimum):

O=C(/C=C\C1CC1)COc1ccccc1, C13H14O2

Frequencies (harmonic, cm-1): 16, 35, 42, 67, 80, 136, 169, 225, 262, 275, 296, 372, 415, 421, 447, 515, 525, 590, 618, 632, 702, 712, 765, 774, 778, 803, 820, 836, 838, 904, 908, 921, 961, 980, 998, 1013, 1014, 1026, 1046, 1050, 1079, 1100, 1110, 1150, 1167, 1171, 1191, 1199, 1209, 1216, 1262, 1290, 1292, 1333, 1346, 1362, 1378, 1475, 1477, 1484, 1493, 1511, 1534, 1638, 1651, 1658, 1737, 3055, 3112, 3125, 3148, 3152, 3184, 3191, 3199, 3204, 3211, 3216, 3236, 3239, 3252
Zero-point energy: 150.1 kcal/mol
Entropy at 298.15 K (vibrations below 60 cm^-1 counted as 60): 493.1 J/(mol K)
Rotational constants (GHz): 1.057, 0.313, 0.279

29
O=C(/C=C\C1CC1)COc1ccccc1
H -3.75 1.15 1.20
O 1.05 2.24 0.54
H 0.15 -0.46 -3.72
H -2.65 3.54 2.84
C -2.69 2.49 2.60
C 0.49 -2.50 -3.17
C 1.65 -2.84 -1.08
C -1.15 0.67 1.73
H 3.10 0.47 1.31
C 1.72 -1.46 -0.90
H -1.82 -0.05 2.18
H 0.98 -4.43 -2.34
H 2.91 0.85 -0.40
C -3.21 2.09 1.27
C 1.13 1.05 0.77
C 1.03 -3.35 -2.21
H -1.09 2.74 1.07
H -2.87 1.84 3.44
C 2.45 0.35 0.45
H 0.34 -0.80 1.59
C 0.08 0.23 1.40
C 1.18 -0.60 -1.85
C -1.72 2.00 1.54
O 2.35 -1.05 0.24
H 0.01 -2.91 -4.05
H -3.53 2.86 0.58
H 2.08 -3.48 -0.33
C 0.57 -1.13 -2.98
H 1.22 0.48 -1.73

O=C(CCl)SCB(O)O, C3H6BClO3S

Frequencies (harmonic, cm-1): 24, 60, 74, 115, 163, 189, 250, 282, 347, 441, 496, 533, 565, 642, 730, 752, 771, 795, 815, 826, 919, 1040, 1050, 1105, 1135, 1193, 1200, 1320, 1382, 1435, 1458, 1464, 1728, 3066, 3084, 3133, 3148, 3735, 3848
Zero-point energy: 64.8 kcal/mol
Entropy at 298.15 K (vibrations below 60 cm^-1 counted as 60): 427.0 J/(mol K)
Rotational constants (GHz): 2.450, 0.556, 0.489

15
O=C(CCl)SCB(O)O
S 1.37 -0.09 0.20
O 0.04 1.24 -3.04
H 1.47 1.93 -0.97
H -1.72 0.23 -0.62
O -1.57 0.40 -1.55
H 1.33 -2.26 1.78
H 0.13 1.94 0.19
H -0.62 0.96 -3.69
B -0.37 0.97 -1.77
C 0.63 1.36 -0.60
H 0.74 -1.24 3.10
Cl -0.83 -2.87 2.49
C 0.03 -0.64 1.19
O -1.09 -0.19 1.14
C 0.47 -1.72 2.16

C=C(C)CC(=N)CO, C6H11NO

Frequencies (harmonic, cm-1): 49, 68, 121, 160, 192, 272, 365, 378, 415, 446, 490, 502, 656, 751, 803, 855, 911, 927, 961, 991, 1040, 1047, 1064, 1075, 1140, 1206, 1256, 1276, 1302, 1347, 1414, 1418, 1451, 1472, 1480, 1492, 1502, 1505, 1707, 1714, 2994, 3025, 3029, 3031, 3076, 3091, 3132, 3143, 3233, 3452, 3680
Zero-point energy: 103.1 kcal/mol
Entropy at 298.15 K (vibrations below 60 cm^-1 counted as 60): 393.7 J/(mol K)
Rotational constants (GHz): 4.528, 1.025, 1.007

19
C=C(C)CC(=N)CO
H -0.34 2.50 1.02
H 0.76 -1.36 0.95
N -0.09 -1.71 0.52
C 2.32 0.90 0.22
H 2.94 1.32 1.00
C 0.27 1.67 1.40
C 0.12 0.39 -0.80
H -2.55 -0.54 -0.86
H -0.41 0.98 1.89
H -1.61 -1.26 -2.16
H 2.81 0.41 -0.61
H -1.64 -2.86 -0.02
H 0.96 2.06 2.14
H 0.71 0.18 -1.69
H -0.67 1.09 -1.09
C -0.53 -0.91 -0.37
C 0.99 1.00 0.27
O -2.24 -2.57 -0.71
C -1.79 -1.30 -1.08